**Vibrations, computed (isolated molecules, harmonic)**

**CC(=O)N[C@@]1(OC=O)[C@@H](NO)[C@H](Cl)[C@@H](N)[C@@H]1OC(F)(F)F, C9H13ClF3N3O5**

Frequencies (harmonic, cm-1): 7, 31, 49, 52, 63, 72, 90, 93, 105, 130, 164, 173, 189, 199, 220, 233, 242, 265, 266, 289, 305, 314, 382, 384, 434, 450, 488, 493, 504, 519, 554, 594, 610, 635, 643, 654, 678, 699, 735, 820, 836, 849, 866, 909, 914, 955, 975, 1005, 1033, 1046, 1053, 1065, 1088, 1098, 1105, 1123, 1131, 1193, 1202, 1206, 1216, 1234, 1253, 1267, 1279, 1297, 1300, 1318, 1342, 1344, 1383, 1403, 1408, 1416, 1422, 1451, 1477, 1490, 1524, 1535, 1658, 1754, 1781, 3051, 3071, 3093, 3093, 3111, 3124, 3158, 3177, 3498, 3503, 3531, 3595, 3765
Zero-point energy: 6.807 eV
Entropy at 298.15 K (vibrations below 60 cm^-1 counted as 60): 636.0 J/(mol K)
Rotational constants (GHz): 0.309, 0.266, 0.209

**CC(=O)N[C@@]1(OCC(C)C)CC[C@@H]2NCNC[C@@H]2[C@@H]1/C=N\O, C15H28N4O3**

Frequencies (harmonic, cm-1): 34, 38, 43, 48, 52, 65, 73, 91, 102, 133, 170, 179, 182, 202, 218, 221, 241, 246, 264, 275, 289, 312, 346, 370, 379, 390, 409, 415, 440, 442, 451, 477, 503, 511, 570, 575, 579, 623, 634, 662, 709, 769, 782, 787, 831, 841, 864, 870, 898, 911, 924, 930, 932, 935, 969, 972, 987, 993, 1007, 1015, 1021, 1047, 1056, 1068, 1082, 1096, 1119, 1129, 1149, 1165, 1169, 1175, 1187, 1192, 1202, 1211, 1224, 1234, 1273, 1287, 1290, 1297, 1307, 1326, 1337, 1340, 1345, 1351, 1361, 1376, 1378, 1383, 1392, 1400, 1403, 1407, 1413, 1415, 1418, 1429, 1476, 1483, 1488, 1490, 1494, 1497, 1498, 1499, 1505, 1510, 1513, 1516, 1521, 1540, 1703, 1758, 2981, 3009, 3021, 3024, 3025, 3026, 3043, 3050, 3052, 3053, 3058, 3063, 3063, 3084, 3096, 3102, 3103, 3114, 3114, 3121, 3129, 3130, 3161, 3207, 3494, 3507, 3641, 3846
Zero-point energy: 11.992 eV
Entropy at 298.15 K (vibrations below 60 cm^-1 counted as 60): 663.9 J/(mol K)
Rotational constants (GHz): 0.341, 0.242, 0.185

**CC(=O)N[C@@]1(OCC(C)C)CC[C@@H]2NCNC[C@@H]2[C@H]1/C=N\O, C15H28N4O3**

Frequencies (harmonic, cm-1): 22, 35, 40, 47, 66, 74, 89, 95, 123, 158, 164, 172, 202, 203, 218, 234, 249, 253, 263, 286, 308, 324, 354, 367, 386, 399, 413, 425, 435, 456, 484, 498, 505, 540, 560, 568, 614, 620, 642, 672, 682, 758, 780, 817, 826, 854, 872, 887, 903, 931, 936, 940, 941, 952, 963, 970, 986, 993, 1020, 1032, 1036, 1048, 1054, 1062, 1083, 1099, 1107, 1128, 1144, 1154, 1166, 1184, 1189, 1197, 1205, 1213, 1232, 1237, 1270, 1284, 1287, 1305, 1310, 1318, 1330, 1337, 1345, 1363, 1372, 1378, 1379, 1390, 1404, 1406, 1407, 1416, 1420, 1427, 1430, 1452, 1468, 1478, 1492, 1494, 1494, 1498, 1500, 1511, 1511, 1515, 1518, 1520, 1523, 1546, 1661, 1731, 2969, 2988, 3011, 3021, 3024, 3025, 3028, 3032, 3033, 3040, 3056, 3057, 3078, 3082, 3096, 3098, 3099, 3101, 3107, 3116, 3135, 3142, 3149, 3149, 3512, 3521, 3600, 3639
Zero-point energy: 11.998 eV
Entropy at 298.15 K (vibrations below 60 cm^-1 counted as 60): 653.0 J/(mol K)
Rotational constants (GHz): 0.328, 0.257, 0.178

**CC(=O)N[C@@]1(S(C)(=O)=O)[C@@H](S)C[C@H](C(=O)NO)C[C@]1(C=O)[N+](=O)[O-], C11H17N3O8S2**

Frequencies (harmonic, cm-1): 26, 30, 45, 60, 73, 77, 84, 86, 100, 120, 126, 142, 167, 176, 198, 211, 223, 230, 249, 258, 262, 280, 286, 292, 303, 318, 330, 339, 349, 352, 381, 394, 417, 444, 474, 487, 506, 514, 523, 535, 551, 571, 612, 632, 704, 719, 730, 754, 771, 784, 835, 854, 869, 901, 914, 926, 948, 980, 982, 991, 1008, 1018, 1033, 1052, 1061, 1073, 1095, 1141, 1146, 1155, 1172, 1218, 1228, 1239, 1259, 1307, 1316, 1326, 1338, 1345, 1354, 1366, 1370, 1387, 1407, 1410, 1415, 1454, 1458, 1471, 1478, 1495, 1497, 1508, 1562, 1568, 1630, 1739, 1749, 1774, 2711, 3006, 3030, 3055, 3064, 3066, 3075, 3121, 3134, 3145, 3161, 3164, 3165, 3201, 3585, 3605, 3627
Zero-point energy: 8.309 eV
Entropy at 298.15 K (vibrations below 60 cm^-1 counted as 60): 702.3 J/(mol K)
Rotational constants (GHz): 0.322, 0.171, 0.163